## Heats of reaction (computed, gas phase, 298.15 K, machine-learned potential, ±4 kJ/mol)

reaction: heat of reaction (kJ/mol) | Gibbs energy of reaction (kJ/mol) | log10 K
C#CCC1OC1c1ccccc1 + nitric acid, O[N+](=O)[O-] = C#CCC1OC1c1ccc([N+](=O)[O-])cc1 + water, O: -128 | -121 | 21.2